# Vibrations of OB(O)C1=C[C@H]1CCl, C4H6BClO2 (calculated, gas phase, harmonic)

Harmonic vibrations (cm^-1): 52, 87, 108, 162, 228, 337, 386, 418, 534, 567, 617, 660, 666, 724, 766, 884, 914, 1004, 1036, 1040, 1066, 1082, 1177, 1210, 1286, 1340, 1401, 1448, 1486, 1788, 3090, 3104, 3159, 3278, 3782, 3851
Zero-point energy: 64.0 kcal/mol
Entropy at 298.15 K (vibrations below 60 cm^-1 counted as 60): 387.0 J/(mol K)
Rotational constants (GHz): 2.632, 1.126, 0.813